Geometry, calculated (isolated molecules, Å, at the energy minimum):

CC(=O)C[C@@H]1N[C@H]1c1ccc(F)cc1, C11H12FNO:

Rotational constants (GHz): 2.289, 0.252, 0.243

26
CC(=O)C[C@@H]1N[C@H]1c1ccc(F)cc1 C11H12FNO
C 0.5056 3.9622 -1.4194
C -0.7712 3.2124 -1.1645
O -1.7278 3.7119 -0.6128
C -0.7919 1.7528 -1.5795
C -0.3524 0.9136 -0.4064
N 1.0948 0.8680 -0.1590
C 0.3889 -0.3559 -0.5870
C 0.2117 -1.4934 0.3497
C 0.3063 -2.7976 -0.1333
C 0.1417 -3.8923 0.7084
C -0.1142 -3.6609 2.0458
F -0.2723 -4.7091 2.8696
C -0.2096 -2.3823 2.5663
C -0.0459 -1.3026 1.7090
H 0.4793 4.9323 -0.9333
H 0.6314 4.0933 -2.4954
H 1.3491 3.3670 -1.0684
H -0.1144 1.5771 -2.4154
H -1.8089 1.4868 -1.8639
H -1.0025 0.9681 0.4595
H 1.2791 0.8090 0.8372
H 0.6304 -0.6461 -1.6022
H 0.5136 -2.9615 -1.1823
H 0.2141 -4.9053 0.3426
H -0.4090 -2.2451 3.6184
H -0.1263 -0.3024 2.1162

CC(=O)N[C@@H]1N[C@H]1C, C5H10N2O:

Rotational constants (GHz): 4.735, 1.115, 0.974

18
CC(=O)N[C@@H]1N[C@H]1C C5H10N2O
C 0.4688 -1.7536 -2.6386
C 0.1694 -1.4114 -1.2007
O 0.3642 -2.1960 -0.2884
N -0.3326 -0.1692 -0.9806
C -0.6431 0.2815 0.3342
N -0.9476 1.7037 0.3911
C 0.2568 1.1843 1.0761
C 0.2992 1.1433 2.5736
H -0.0310 -2.6872 -2.8833
H 0.1551 -0.9803 -3.3361
H 1.5402 -1.9133 -2.7388
H -0.4735 0.4801 -1.7331
H -1.2384 -0.4166 0.9076
H -1.6835 1.8726 1.0671
H 1.1704 1.4742 0.5738
H 0.4744 2.1358 2.9880
H -0.6441 0.7683 2.9724
H 1.0954 0.4839 2.9156

CC(=O)N[C@@H]1N[C@@H]1C(C)C, C7H14N2O:

Rotational constants (GHz): 2.113, 0.828, 0.715

24
CC(=O)N[C@@H]1N[C@@H]1C(C)C C7H14N2O
C -2.9738 1.8149 0.1791
C -1.4866 1.8011 -0.0709
O -0.7258 2.5882 0.4659
N -1.0460 0.8680 -0.9532
C 0.3295 0.7782 -1.3183
N 0.6519 -0.4521 -2.0261
C 1.2314 -0.2105 -0.6881
C 0.7853 -1.1189 0.4225
C 1.0017 -0.4316 1.7660
C 1.5216 -2.4497 0.3423
H -3.4760 0.9242 -0.1925
H -3.1439 1.9120 1.2476
H -3.3986 2.6902 -0.3090
H -1.6773 0.2105 -1.3731
H 0.7529 1.7143 -1.6553
H 1.3264 -0.2720 -2.7582
H 2.2798 0.0704 -0.6571
H -0.2823 -1.3025 0.2849
H 2.0648 -0.2448 1.9305
H 0.4835 0.5261 1.8070
H 0.6460 -1.0592 2.5827
H 2.5945 -2.3018 0.4811
H 1.3639 -2.9224 -0.6264
H 1.1772 -3.1325 1.1187

CC(=O)N[C@@H]1N[C@H]1C(C)C, C7H14N2O:

Rotational constants (GHz): 2.659, 0.694, 0.589

24
CC(=O)N[C@@H]1N[C@H]1C(C)C C7H14N2O
C 0.5216 3.8659 0.8624
C 0.4348 2.3698 1.0263
O -0.2251 1.8466 1.9086
N 1.1388 1.6308 0.1313
C 1.0824 0.2078 0.1619
N 1.5608 -0.4202 -1.0617
C 0.1366 -0.5423 -0.6815
C -0.4242 -1.8526 -0.2028
C -1.7056 -1.5971 0.5829
C -0.6600 -2.8045 -1.3693
H 1.2036 4.1697 0.0715
H 0.8437 4.3003 1.8051
H -0.4742 4.2459 0.6441
H 1.6408 2.0588 -0.6253
H 1.3485 -0.2236 1.1180
H 2.0534 -1.2774 -0.8366
H -0.5149 0.0415 -1.3231
H 0.3158 -2.2992 0.4711
H -2.1181 -2.5287 0.9689
H -1.5234 -0.9197 1.4162
H -2.4578 -1.1402 -0.0629
H -1.4136 -2.3958 -2.0441
H -1.0161 -3.7719 -1.0167
H 0.2523 -2.9637 -1.9443

CC(=O)N[C@@H]1N[C@H]1C(F)(F)F, C5H7F3N2O:

Rotational constants (GHz): 2.440, 0.549, 0.505

18
CC(=O)N[C@@H]1N[C@H]1C(F)(F)F C5H7F3N2O
C -1.8675 2.2513 1.3685
C -1.4543 0.9089 0.8229
O -2.2545 0.0817 0.4294
N -0.1109 0.6811 0.7736
C 0.4079 -0.5474 0.2867
N 1.8573 -0.6019 0.2828
C 1.1410 -0.5970 -0.9978
C 1.1114 -1.8485 -1.8149
F 0.1166 -1.8272 -2.6995
F 0.9588 -2.9369 -1.0483
F 2.2516 -2.0080 -2.4984
H -2.7230 2.1113 2.0223
H -1.0690 2.7547 1.9088
H -2.1795 2.8788 0.5356
H 0.5488 1.3495 1.1289
H -0.1646 -1.4168 0.5762
H 2.1783 -1.5359 0.5097
H 1.2515 0.3022 -1.5866

CC(=O)N[C@@H]1N[C@H]1C(N)=O, C5H9N3O2:

Rotational constants (GHz): 2.786, 0.803, 0.661

19
CC(=O)N[C@@H]1N[C@H]1C(N)=O C5H9N3O2
C 0.4445 -1.2004 -2.9343
C 0.5111 -0.6808 -1.5214
O 1.3761 0.0966 -1.1539
N -0.4465 -1.1518 -0.6745
C -0.5165 -0.7031 0.6729
N -1.8035 -0.1807 1.0971
C -0.6886 0.7445 0.9162
C -0.0079 1.2590 2.1423
N 0.9582 2.1795 1.8988
O -0.3100 0.8614 3.2529
H 0.5804 -0.3660 -3.6164
H -0.4902 -1.7096 -3.1578
H 1.2695 -1.8941 -3.0852
H -1.2022 -1.7096 -1.0291
H 0.0677 -1.2588 1.3951
H -1.8966 -0.3342 2.0997
H -0.7467 1.3960 0.0573
H 1.3447 2.2292 0.9718
H 1.5563 2.4227 2.6686